Bond strengths, calculated (gas phase, 298.15 K, from a machine-learned potential, ±0.02 eV)

C=CCC(C)CC(C)C:

| bond | radicals formed | bond dissociation enthalpy (eV) |
| --- | --- | --- |
| C-C | [CH2]C=C + C[CH]CC(C)C | 3.159 |
| C-H | C=C[CH]C(C)CC(C)C + [H] | 3.681 |
| C-C | [CH2]C(C)CC=C + C[CH]C | 3.779 |
| C-C | C=CC[CH]C + [CH2]C(C)C | 3.804 |
| C-C | C=CCC(C)C[CH]C + [CH3] | 3.810 |
| C-C | C=CC[CH]CC(C)C + [CH3] | 3.820 |
| C-H | C=CCC(C)C[C](C)C + [H] | 4.182 |
| C-H | C=CC[C](C)CC(C)C + [H] | 4.190 |
| C-H | C=CCC(C)[CH]C(C)C + [H] | 4.305 |
| C-C | [CH]=C + [CH2]C(C)CC(C)C | 4.366 |
| C-H | [CH2]C(C)CC(C)CC=C + [H] | 4.412 |
| C-H | [CH2]C(CC=C)CC(C)C + [H] | 4.416 |
| C-H | C=[C]CC(C)CC(C)C + [H] | 4.663 |
| C-H | [CH]=CCC(C)CC(C)C + [H] | 4.820 |

C=CC1CCC(CN)C1:

| bond | radicals formed | bond dissociation enthalpy (eV) |
| --- | --- | --- |
| C-C | C=CC1C[CH]CC1 + [CH2]N | 3.417 |
| C-H | C=C[C]1CCC(CN)C1 + [H] | 3.523 |
| C-N | [CH2]C1CCC(C=C)C1 + [NH2] | 3.710 |
| C-H | C=CC1CCC([CH]N)C1 + [H] | 3.990 |
| C-H | C=CC1CC[C](CN)C1 + [H] | 4.149 |
| C-H | C=CC1C[CH]C(CN)C1 + [H] | 4.185 |
| C-H | C=CC1[CH]CC(CN)C1 + [H] | 4.197 |
| C-H | C=CC1[CH]C(CN)CC1 + [H] | 4.202 |
| C-C | [CH]=C + NCC1C[CH]CC1 | 4.222 |
| N-H | C=CC1CCC(C[NH])C1 + [H] | 4.317 |
| C-H | C=[C]C1CCC(CN)C1 + [H] | 4.681 |
| C-H | [CH]=CC1CCC(CN)C1 + [H] | 4.818 |

CC(C)c1csc(C2CC2)n1:

| bond | radicals formed | bond dissociation enthalpy (eV) |
| --- | --- | --- |
| C-C | [CH3] + C[CH]c1csc(C2CC2)n1 | 3.351 |
| C-H | C[C](C)c1csc(C2CC2)n1 + [H] | 3.732 |
| C-H | CC(C)c1csc([C]2CC2)n1 + [H] | 4.271 |
| C-H | [CH2]C(C)c1csc(C2CC2)n1 + [H] | 4.426 |
| C-C | C[CH]C + [c]1csc(C2CC2)n1 | 4.542 |
| C-H | CC(C)c1csc(C2[CH]C2)n1 + [H] | 4.725 |
| C-C | CC(C)c1cs[c]n1 + [CH]1CC1 | 4.957 |
| C-H | CC(C)c1[c]sc(C2CC2)n1 + [H] | 5.126 |

c1n[nH]c2c1CCS2:

| bond | radicals formed | bond dissociation enthalpy (eV) |
| --- | --- | --- |
| C-H | [CH]1CSc2[nH]ncc21 + [H] | 3.796 |
| C-H | [CH]1Cc2cn[nH]c2S1 + [H] | 3.967 |
| N-H | C1=N[N]C2=C1CCS2 + [H] | 4.138 |
| C-H | [c]1n[nH]c2c1CCS2 + [H] | 5.059 |

COC(=O)c1ccc(C=O)[nH]1:

| bond | radicals formed | bond dissociation enthalpy (eV) |
| --- | --- | --- |
| C-O | [CH3] + [O]C(=O)c1ccc(C=O)[nH]1 | 3.909 |
| C-H | COC(=O)c1ccc([C]=O)[nH]1 + [H] | 4.000 |
| C-H | [CH2]OC(=O)c1ccc(C=O)[nH]1 + [H] | 4.310 |
| C-O | C[O] + O=[C]c1ccc(C=O)[nH]1 | 4.405 |
| N-H | COC(=O)C1=CC=C(C=O)[N]1 + [H] | 4.459 |
| C-C | COC(=O)c1cc[c][nH]1 + [CH]=O | 4.705 |
| C-C | CO[C]=O + O=Cc1cc[c][nH]1 | 5.022 |
| C-H | COC(=O)c1c[c]c(C=O)[nH]1 + [H] | 5.197 |
| C-H | COC(=O)c1[c]cc(C=O)[nH]1 + [H] | 5.222 |

O=C1CC(c2ccccc2)CCN1C(F)(F)F:

| bond | radicals formed | bond dissociation enthalpy (eV) |
| --- | --- | --- |
| C-H | O=C1C[C](c2ccccc2)CCN1C(F)(F)F + [H] | 3.773 |
| C-H | O=C1[CH]C(c2ccccc2)CCN1C(F)(F)F + [H] | 4.039 |
| C-H | O=C1CC(c2ccccc2)C[CH]N1C(F)(F)F + [H] | 4.063 |
| C-N | O=C1CC(c2ccccc2)CC[N]1 + F[C](F)F | 4.284 |
| C-H | O=C1CC(c2ccccc2)[CH]CN1C(F)(F)F + [H] | 4.336 |
| C-C | O=C1C[CH]CCN1C(F)(F)F + [c]1ccccc1 | 4.422 |
| C-H | O=C1CC(c2[c]cccc2)CCN1C(F)(F)F + [H] | 4.854 |
| C-H | O=C1CC(c2c[c]ccc2)CCN1C(F)(F)F + [H] | 4.889 |
| C-H | O=C1CC(c2cc[c]cc2)CCN1C(F)(F)F + [H] | 4.894 |
| C-F | O=C1CC(c2ccccc2)CCN1[C](F)F + [F] | 5.393 |

CCC(CCC(N)=O)CC(N)=O:

| bond | radicals formed | bond dissociation enthalpy (eV) |
| --- | --- | --- |
| C-C | [CH2]C + NC(=O)C[CH]CCC(N)=O | 3.702 |
| C-C | CC[CH]CCC(N)=O + [CH2]C(N)=O | 3.807 |
| C-C | [CH2]C(CC)CC(N)=O + [CH2]C(N)=O | 3.855 |
| C-C | [CH3] + [CH2]C(CCC(N)=O)CC(N)=O | 3.884 |
| C-C | [CH2]C(CC)CCC(N)=O + N[C]=O | 3.900 |
| C-C | [CH2]CC(CC)CC(N)=O + N[C]=O | 3.922 |
| C-C | CC[CH]CC(N)=O + [CH2]CC(N)=O | 3.974 |
| C-H | CCC([CH]C(N)=O)CCC(N)=O + [H] | 4.052 |
| C-H | CCC(C[CH]C(N)=O)CC(N)=O + [H] | 4.074 |
| C-H | CC[C](CCC(N)=O)CC(N)=O + [H] | 4.151 |
| C-H | CCC([CH]CC(N)=O)CC(N)=O + [H] | 4.234 |
| C-H | C[CH]C(CCC(N)=O)CC(N)=O + [H] | 4.263 |
| C-H | [CH2]CC(CCC(N)=O)CC(N)=O + [H] | 4.364 |
| C-N | CCC(C[C]=O)CCC(N)=O + [NH2] | 4.378 |
| C-N | CCC(CC[C]=O)CC(N)=O + [NH2] | 4.404 |
| N-H | CCC(CCC(N)=O)CC([NH])=O + [H] | 4.918 |
| N-H | CCC(CCC([NH])=O)CC(N)=O + [H] | 4.945 |

C=CCC(=N)c1ccc(C)cc1:

| bond | radicals formed | bond dissociation enthalpy (eV) |
| --- | --- | --- |
| C-C | [CH2]C=C + Cc1ccc([C]=N)cc1 | 3.188 |
| C-H | C=C[CH]C(=N)c1ccc(C)cc1 + [H] | 3.539 |
| C-H | [CH2]c1ccc(C(=N)CC=C)cc1 + [H] | 3.925 |
| C-C | [CH]=C + [CH2]C(=N)c1ccc(C)cc1 | 3.988 |
| N-H | C=CCC(=[N])c1ccc(C)cc1 + [H] | 3.994 |
| C-C | C=CCC(=N)c1cc[c]cc1 + [CH3] | 4.488 |
| C-C | C=CC[C]=N + Cc1cc[c]cc1 | 4.506 |
| C-H | C=[C]CC(=N)c1ccc(C)cc1 + [H] | 4.687 |
| C-H | C=CCC(=N)c1[c]cc(C)cc1 + [H] | 4.816 |
| C-H | [CH]=CCC(=N)c1ccc(C)cc1 + [H] | 4.829 |
| C-H | C=CCC(=N)c1c[c]c(C)cc1 + [H] | 4.883 |